## Computed effects of one substituent (isolated molecules, 298.15 K, ±2 kJ/mol)

### Bond dissociation enthalpy

| substituent | molecule | product | bond dissociation enthalpy (kJ/mol) |
| --- | --- | --- | --- |
| nitro | C#CC(O)C(=O)C[N+](=O)[O-] | C#C[CH]C(=O)C[N+](=O)[O-] + [OH] | 319.1 |
| H | C#CC(O)C(C)=O | C#C[CH]C(C)=O + [OH] | 326.8 |
| 4-fluorophenyl | C#CC(O)C(=O)Cc1ccc(F)cc1 | C#C[CH]C(=O)Cc1ccc(F)cc1 + [OH] | 327.2 |
| propynyl | C#CC(O)C(=O)CC#CC | C#C[CH]C(=O)CC#CC + [OH] | 329.1 |
| isopropenyl | C#CC(O)C(=O)CC(=C)C | C#C[CH]C(=O)CC(=C)C + [OH] | 332.8 |

| substituent | molecule | product | bond dissociation enthalpy (kJ/mol) |
| --- | --- | --- | --- |
| hydroxy | Cc1ccc2c(O)c[nH]c2c1 | Cc1ccc2c(c1)[N]C=C2O + [H] | 348.7 |
| phenyl | Cc1ccc2c(-c3ccccc3)c[nH]c2c1 | Cc1ccc2c(c1)[N]C=C2c1ccccc1 + [H] | 364.5 |
| acetoxy | CC(=O)Oc1c[nH]c2cc(C)ccc12 | CC(=O)OC1=C[N]c2cc(C)ccc21 + [H] | 368.8 |
| cyano | Cc1ccc2c(C#N)c[nH]c2c1 | Cc1ccc2c(c1)[N]C=C2C#N + [H] | 385.7 |
| trifluoromethyl | Cc1ccc2c(C(F)(F)F)c[nH]c2c1 | Cc1ccc2c(c1)[N]C=C2C(F)(F)F + [H] | 395.7 |

### Hydrolysis of the C(=O)-N bond with O

| substituent | molecule | product | reaction enthalpy (kJ/mol) |
| --- | --- | --- | --- |
| fluoro | O=C(O)CC(=O)NCF | NCF + O=C(O)CC(=O)O | 15.7 |
| mercapto | O=C(O)CC(=O)NCS | NCS + O=C(O)CC(=O)O | 35.2 |
| formyl | O=CCNC(=O)CC(=O)O | NCC=O + O=C(O)CC(=O)O | 35.2 |
| dimethylamino | CN(C)CNC(=O)CC(=O)O | CN(C)CN + O=C(O)CC(=O)O | 38.4 |
| acetyl | CC(=O)CNC(=O)CC(=O)O | CC(=O)CN + O=C(O)CC(=O)O | 42.1 |